**Calculated vibrations of C#CCC(=O)O[C@H](C)CCCO, C9H14O3 (gas phase, harmonic)**

Vibrational wavenumbers, cm⁻¹: 23, 64, 71, 91, 109, 132, 160, 211, 247, 264, 287, 310, 326, 394, 419, 460, 462, 488, 577, 595, 664, 670, 689, 785, 837, 876, 910, 928, 955, 974, 997, 1019, 1050, 1076, 1116, 1144, 1190, 1217, 1223, 1265, 1296, 1310, 1328, 1374, 1398, 1399, 1408, 1415, 1428, 1434, 1461, 1475, 1481, 1500, 1508, 1519, 1799, 2187, 3008, 3028, 3035, 3048, 3055, 3072, 3085, 3090, 3092, 3124, 3128, 3146, 3462, 3800
Zero-point energy: 575.2 kJ/mol
Entropy at 298.15 K (vibrations below 60 cm^-1 counted as 60): 481.4 J/(mol K)
Rotational constants (GHz): 1.127, 0.783, 0.531